Computed effects of one substituent (isolated molecules, 298.15 K, machine-learned potential, ±0.7 kcal/mol)

Bond dissociation enthalpy:

substituent,molecule,product,bond dissociation enthalpy (kcal/mol)
carbamoyl,NCCOC(=O)c1cccc(C(N)=O)c1,NCCOC(=O)c1[c]c(C(N)=O)ccc1 + [H],111.9
tert-butyl,CC(C)(C)c1cccc(C(=O)OCCN)c1,CC(C)(C)c1[c]c(C(=O)OCCN)ccc1 + [H],112.1
dimethylamino,CN(C)c1cccc(C(=O)OCCN)c1,CN(C)c1[c]c(C(=O)OCCN)ccc1 + [H],112.2
isopropyl,CC(C)c1cccc(C(=O)OCCN)c1,CC(C)c1[c]c(C(=O)OCCN)ccc1 + [H],112.7
acetyl,CC(=O)c1cccc(C(=O)OCCN)c1,CC(=O)c1[c]c(C(=O)OCCN)ccc1 + [H],112.9
ethyl,CCc1cccc(C(=O)OCCN)c1,CCc1[c]c(C(=O)OCCN)ccc1 + [H],113.1
phenyl,NCCOC(=O)c1cccc(-c2ccccc2)c1,NCCOC(=O)c1[c]c(-c2ccccc2)ccc1 + [H],113.2
aminomethyl,NCCOC(=O)c1cccc(CN)c1,NCCOC(=O)c1[c]c(CN)ccc1 + [H],113.2
methyl,Cc1cccc(C(=O)OCCN)c1,Cc1[c]c(C(=O)OCCN)ccc1 + [H],113.3
H,NCCOC(=O)c1ccccc1,NCCOC(=O)c1[c]cccc1 + [H],113.3
methoxy,COc1cccc(C(=O)OCCN)c1,COc1[c]c(C(=O)OCCN)ccc1 + [H],113.8
hydroxymethyl,NCCOC(=O)c1cccc(CO)c1,NCCOC(=O)c1[c]c(CO)ccc1 + [H],113.9
mercapto,NCCOC(=O)c1cccc(S)c1,NCCOC(=O)c1[c]c(S)ccc1 + [H],114.0
cyclopropyl,NCCOC(=O)c1cccc(C2CC2)c1,NCCOC(=O)c1[c]c(C2CC2)ccc1 + [H],114.2
methylthio,CSc1cccc(C(=O)OCCN)c1,CSc1[c]c(C(=O)OCCN)ccc1 + [H],114.2
amino,NCCOC(=O)c1cccc(N)c1,NCCOC(=O)c1[c]c(N)ccc1 + [H],114.2
vinyl,C=Cc1cccc(C(=O)OCCN)c1,C=Cc1[c]c(C(=O)OCCN)ccc1 + [H],114.3
formyl,NCCOC(=O)c1cccc(C=O)c1,NCCOC(=O)c1[c]c(C=O)ccc1 + [H],114.3
acetamido,CC(=O)Nc1cccc(C(=O)OCCN)c1,CC(=O)Nc1[c]c(C(=O)OCCN)ccc1 + [H],114.4
ethynyl,C#Cc1cccc(C(=O)OCCN)c1,C#Cc1[c]c(C(=O)OCCN)ccc1 + [H],114.5
acetoxy,CC(=O)Oc1cccc(C(=O)OCCN)c1,CC(=O)Oc1[c]c(C(=O)OCCN)ccc1 + [H],114.6
bromo,NCCOC(=O)c1cccc(Br)c1,NCCOC(=O)c1[c]c(Br)ccc1 + [H],114.7
carboxy,NCCOC(=O)c1cccc(C(=O)O)c1,NCCOC(=O)c1[c]c(C(=O)O)ccc1 + [H],114.8
hydroxy,NCCOC(=O)c1cccc(O)c1,NCCOC(=O)c1[c]c(O)ccc1 + [H],114.8
trifluoromethyl,NCCOC(=O)c1cccc(C(F)(F)F)c1,NCCOC(=O)c1[c]c(C(F)(F)F)ccc1 + [H],114.9
chloro,NCCOC(=O)c1cccc(Cl)c1,NCCOC(=O)c1[c]c(Cl)ccc1 + [H],115.1
methylsulfonyl,CS(=O)(=O)c1cccc(C(=O)OCCN)c1,CS(=O)(=O)c1[c]c(C(=O)OCCN)ccc1 + [H],115.1
cyano,N#Cc1cccc(C(=O)OCCN)c1,N#Cc1[c]c(C(=O)OCCN)ccc1 + [H],115.2
methoxycarbonyl,COC(=O)c1cccc(C(=O)OCCN)c1,COC(=O)c1[c]c(C(=O)OCCN)ccc1 + [H],115.3
fluoro,NCCOC(=O)c1cccc(F)c1,NCCOC(=O)c1[c]c(F)ccc1 + [H],115.9
nitro,NCCOC(=O)c1cccc([N+](=O)[O-])c1,NCCOC(=O)c1[c]c([N+](=O)[O-])ccc1 + [H],116.2

Hydration of the carbonyl group with O:

substituent,molecule,product,reaction enthalpy (kcal/mol)
cyano,N#Cc1cccc(C(=O)CCO)c1,N#Cc1cccc(C(O)(O)CCO)c1,-5.2
nitro,O=C(CCO)c1cccc([N+](=O)[O-])c1,O=[N+]([O-])c1cccc(C(O)(O)CCO)c1,-4.9
methylsulfonyl,CS(=O)(=O)c1cccc(C(=O)CCO)c1,CS(=O)(=O)c1cccc(C(O)(O)CCO)c1,-4.7
trifluoromethyl,O=C(CCO)c1cccc(C(F)(F)F)c1,OCCC(O)(O)c1cccc(C(F)(F)F)c1,-4.7
bromo,O=C(CCO)c1cccc(Br)c1,OCCC(O)(O)c1cccc(Br)c1,-4.4
chloro,O=C(CCO)c1cccc(Cl)c1,OCCC(O)(O)c1cccc(Cl)c1,-4.4
acetoxy,CC(=O)Oc1cccc(C(=O)CCO)c1,CC(=O)Oc1cccc(C(O)(O)CCO)c1,-4.2
fluoro,O=C(CCO)c1cccc(F)c1,OCCC(O)(O)c1cccc(F)c1,-4.2
carboxy,O=C(O)c1cccc(C(=O)CCO)c1,O=C(O)c1cccc(C(O)(O)CCO)c1,-4.0
carbamoyl,NC(=O)c1cccc(C(=O)CCO)c1,NC(=O)c1cccc(C(O)(O)CCO)c1,-4.0
ethynyl,C#Cc1cccc(C(=O)CCO)c1,C#Cc1cccc(C(O)(O)CCO)c1,-3.9
methoxycarbonyl,COC(=O)c1cccc(C(=O)CCO)c1,COC(=O)c1cccc(C(O)(O)CCO)c1,-3.8
mercapto,O=C(CCO)c1cccc(S)c1,OCCC(O)(O)c1cccc(S)c1,-3.7
hydroxymethyl,O=C(CCO)c1cccc(CO)c1,OCCC(O)(O)c1cccc(CO)c1,-3.6
acetamido,CC(=O)Nc1cccc(C(=O)CCO)c1,CC(=O)Nc1cccc(C(O)(O)CCO)c1,-3.6
vinyl,C=Cc1cccc(C(=O)CCO)c1,C=Cc1cccc(C(O)(O)CCO)c1,-3.6
H,O=C(CCO)c1ccccc1,OCCC(O)(O)c1ccccc1,-3.5
phenyl,O=C(CCO)c1cccc(-c2ccccc2)c1,OCCC(O)(O)c1cccc(-c2ccccc2)c1,-3.5
methylthio,CSc1cccc(C(=O)CCO)c1,CSc1cccc(C(O)(O)CCO)c1,-3.5
cyclopropyl,O=C(CCO)c1cccc(C2CC2)c1,OCCC(O)(O)c1cccc(C2CC2)c1,-3.5
isopropyl,CC(C)c1cccc(C(=O)CCO)c1,CC(C)c1cccc(C(O)(O)CCO)c1,-3.3
ethyl,CCc1cccc(C(=O)CCO)c1,CCc1cccc(C(O)(O)CCO)c1,-3.3
methyl,Cc1cccc(C(=O)CCO)c1,Cc1cccc(C(O)(O)CCO)c1,-3.3
tert-butyl,CC(C)(C)c1cccc(C(=O)CCO)c1,CC(C)(C)c1cccc(C(O)(O)CCO)c1,-3.2
amino,Nc1cccc(C(=O)CCO)c1,Nc1cccc(C(O)(O)CCO)c1,-3.1
aminomethyl,NCc1cccc(C(=O)CCO)c1,NCc1cccc(C(O)(O)CCO)c1,-3.1
hydroxy,O=C(CCO)c1cccc(O)c1,OCCC(O)(O)c1cccc(O)c1,-3.0
benzyl,O=C(CCO)c1cccc(Cc2ccccc2)c1,OCCC(O)(O)c1cccc(Cc2ccccc2)c1,-3.0
methoxy,COc1cccc(C(=O)CCO)c1,COc1cccc(C(O)(O)CCO)c1,-2.8
dimethylamino,CN(C)c1cccc(C(=O)CCO)c1,CN(C)c1cccc(C(O)(O)CCO)c1,-2.5

Hydrolysis of the C(=O)-N bond with O:

substituent,molecule,product,reaction enthalpy (kcal/mol)
tert-butyl,CC(C)(C)c1cccc(C(=O)NCS)c1,CC(C)(C)c1cccc(C(=O)O)c1 + NCS,4.6
cyano,N#Cc1cccc(C(=O)NCS)c1,N#Cc1cccc(C(=O)O)c1 + NCS,4.6
cyclopropyl,O=C(NCS)c1cccc(C2CC2)c1,NCS + O=C(O)c1cccc(C2CC2)c1,4.7
H,O=C(NCS)c1ccccc1,NCS + O=C(O)c1ccccc1,4.7
vinyl,C=Cc1cccc(C(=O)NCS)c1,C=Cc1cccc(C(=O)O)c1 + NCS,4.7
methyl,Cc1cccc(C(=O)NCS)c1,Cc1cccc(C(=O)O)c1 + NCS,4.8
ethyl,CCc1cccc(C(=O)NCS)c1,CCc1cccc(C(=O)O)c1 + NCS,4.8
isopropyl,CC(C)c1cccc(C(=O)NCS)c1,CC(C)c1cccc(C(=O)O)c1 + NCS,4.8
benzyl,O=C(NCS)c1cccc(Cc2ccccc2)c1,NCS + O=C(O)c1cccc(Cc2ccccc2)c1,4.8
phenyl,O=C(NCS)c1cccc(-c2ccccc2)c1,NCS + O=C(O)c1cccc(-c2ccccc2)c1,4.9
chloro,O=C(NCS)c1cccc(Cl)c1,NCS + O=C(O)c1cccc(Cl)c1,4.9
hydroxymethyl,O=C(NCS)c1cccc(CO)c1,NCS + O=C(O)c1cccc(CO)c1,4.9
fluoro,O=C(NCS)c1cccc(F)c1,NCS + O=C(O)c1cccc(F)c1,4.9
bromo,O=C(NCS)c1cccc(Br)c1,NCS + O=C(O)c1cccc(Br)c1,4.9
ethynyl,C#Cc1cccc(C(=O)NCS)c1,C#Cc1cccc(C(=O)O)c1 + NCS,4.9
mercapto,O=C(NCS)c1cccc(S)c1,NCS + O=C(O)c1cccc(S)c1,5.0
trifluoromethyl,O=C(NCS)c1cccc(C(F)(F)F)c1,NCS + O=C(O)c1cccc(C(F)(F)F)c1,5.0
aminomethyl,NCc1cccc(C(=O)NCS)c1,NCS + NCc1cccc(C(=O)O)c1,5.0
methylthio,CSc1cccc(C(=O)NCS)c1,CSc1cccc(C(=O)O)c1 + NCS,5.0
acetyl,CC(=O)c1cccc(C(=O)NCS)c1,CC(=O)c1cccc(C(=O)O)c1 + NCS,5.0
carboxy,O=C(O)c1cccc(C(=O)NCS)c1,NCS + O=C(O)c1cccc(C(=O)O)c1,5.0
methoxy,COc1cccc(C(=O)NCS)c1,COc1cccc(C(=O)O)c1 + NCS,5.0
hydroxy,O=C(NCS)c1cccc(O)c1,NCS + O=C(O)c1cccc(O)c1,5.0
amino,Nc1cccc(C(=O)NCS)c1,NCS + Nc1cccc(C(=O)O)c1,5.1
formyl,O=Cc1cccc(C(=O)NCS)c1,NCS + O=Cc1cccc(C(=O)O)c1,5.1
dimethylamino,CN(C)c1cccc(C(=O)NCS)c1,CN(C)c1cccc(C(=O)O)c1 + NCS,5.1
nitro,O=C(NCS)c1cccc([N+](=O)[O-])c1,NCS + O=C(O)c1cccc([N+](=O)[O-])c1,5.2
methoxycarbonyl,COC(=O)c1cccc(C(=O)NCS)c1,COC(=O)c1cccc(C(=O)O)c1 + NCS,5.2
acetoxy,CC(=O)Oc1cccc(C(=O)NCS)c1,CC(=O)Oc1cccc(C(=O)O)c1 + NCS,5.4
methylsulfonyl,CS(=O)(=O)c1cccc(C(=O)NCS)c1,CS(=O)(=O)c1cccc(C(=O)O)c1 + NCS,5.6